Computed electron affinities of radicals (gas phase, 298.15 K, from a machine-learned potential, ±1.8 kJ/mol)

| radical | anion | electron affinity (kJ/mol) |
| --- | --- | --- |
| [C]#CC1COCO1 | [C-]#CC1COCO1 | 318.2 |